Tautomers (calculated, gas phase, 298.15 K, from a machine-learned potential, ±0.8 kcal/mol):

tautomer A,tautomer B,ΔH (A to B) (kcal/mol),ΔG (A to B) (kcal/mol)
CC(=O)NC1(CCCc2nncs2)Cc2n[nH]nc2C1,CC(=O)NC1(CCCc2nncs2)Cc2nn[nH]c2C1,1.4,2.3
CC(O)=NC1(CCCc2nncs2)Cc2nn[nH]c2C1,CC(=O)NC1(CCCc2nncs2)Cc2nn[nH]c2C1,-17.1,-17.5
CC(O)=NC1(CCCc2nncs2)Cc2n[nH]nc2C1,CC(=O)NC1(CCCc2nncs2)Cc2nn[nH]c2C1,-12.6,-12.8
C=C(O)NC1(CCCc2nncs2)Cc2nn[nH]c2C1,CC(=O)NC1(CCCc2nncs2)Cc2nn[nH]c2C1,-30.0,-30.5
C=C(O)NC1(CCc2ccccc2)CCCCC1,CC(=O)NC1(CCc2ccccc2)CCCCC1,-26.8,-26.5
CC(O)=NC1(CCc2ccccc2)CCCCC1,CC(=O)NC1(CCc2ccccc2)CCCCC1,-17.1,-16.7
CC(=O)NC1(Cl)Cc2c(CN=O)n[nH]c2CC1F,CC(=O)NC1(Cl)Cc2c(C=NO)n[nH]c2CC1F,-18.3,-17.9
C=C(O)NC1(Cl)Cc2c(CN=O)n[nH]c2CC1F,CC(=O)NC1(Cl)Cc2c(C=NO)n[nH]c2CC1F,-42.7,-43.0
CC(O)=NC1(Cl)Cc2c(n[nH]c2CN=O)CC1F,CC(=O)NC1(Cl)Cc2c(C=NO)n[nH]c2CC1F,-29.8,-30.0
CC(=O)NC1(Cl)NCCC(C)C1=[N+]([O-])O,CC(=O)NC1(Cl)NCCC(C)C1[N+](=O)[O-],-13.8,-12.9
C=C(O)NC1(Cl)NCCC(C)C1[N+](=O)[O-],CC(=O)NC1(Cl)NCCC(C)C1[N+](=O)[O-],-27.5,-28.0
CC(O)=NC1(Cl)NCCC(C)C1[N+](=O)[O-],CC(=O)NC1(Cl)NCCC(C)C1[N+](=O)[O-],-12.7,-13.4
C=C(O)NC1(O)CCC(Cl)C1Sc1cccc(C)n1,CC(=O)NC1(O)CCC(Cl)C1Sc1cccc(C)n1,-25.1,-26.5
C=C1C=CC=C(SC2C(Cl)CCC2(O)N=C(C)O)N1,CC(=O)NC1(O)CCC(Cl)C1Sc1cccc(C)n1,-40.0,-40.9
C=C1C=CC=C(SC2C(Cl)CCC2(O)NC(C)=O)N1,CC(=O)NC1(O)CCC(Cl)C1Sc1cccc(C)n1,-25.9,-27.0
C=C(O)NC1(O)CCC(Cl)C1SC1=CC=CC(=C)N1,CC(=O)NC1(O)CCC(Cl)C1Sc1cccc(C)n1,-52.2,-53.4
CC(=O)NC1(OC(F)(F)F)CC(=C(N)O)C1[N+](=O)[O-],CC(=O)NC1(OC(F)(F)F)CC(C(N)=O)C1[N+](=O)[O-],-20.5,-20.7
C=C(O)NC1(OC(F)(F)F)CC(C(N)=O)C1[N+](=O)[O-],CC(=O)NC1(OC(F)(F)F)CC(C(N)=O)C1[N+](=O)[O-],-25.7,-26.0
CC(O)=NC1(OC(F)(F)F)CC(=C(N)O)C1=[N+]([O-])O,CC(=O)NC1(OC(F)(F)F)CC(C(N)=O)C1[N+](=O)[O-],-38.3,-38.0
CC(=O)NC1(OC(F)(F)F)CC(=C(N)O)C1=[N+]([O-])O,CC(=O)NC1(OC(F)(F)F)CC(C(N)=O)C1[N+](=O)[O-],-26.5,-25.9